Bond dissociation enthalpy by substituent (calculated, isolated molecules, 298.15 K, ±0.5 kcal/mol):

substituent      molecule                 product                          bond dissociation enthalpy (kcal/mol)
ethyl            CCCC(O)C(N)=O            CCC[C](O)C(N)=O + [H]            83.6
isopropenyl      C=C(C)CC(O)C(N)=O        C=C(C)C[C](O)C(N)=O + [H]        82.8
H                CC(O)C(N)=O              C[C](O)C(N)=O + [H]              83.3
methoxycarbonyl  COC(=O)CC(O)C(N)=O       COC(=O)C[C](O)C(N)=O + [H]       85.8
methyl           CCC(O)C(N)=O             CC[C](O)C(N)=O + [H]             84.0
nitro            NC(=O)C(O)C[N+](=O)[O-]  NC(=O)[C](O)C[N+](=O)[O-] + [H]  85.8

substituent      molecule                         product                                 bond dissociation enthalpy (kcal/mol)
trifluoromethyl  C[Si](C)(C)CC(=O)CC(O)C(F)(F)F   C[Si](C)(C)C[C]=O + [CH2]C(O)C(F)(F)F   86.6
chloromethyl     C[Si](C)(C)CC(=O)CC(O)CCl        C[Si](C)(C)C[C]=O + [CH2]C(O)CCl        86.4
vinyl            C=CC(O)CC(=O)C[Si](C)(C)C        [CH2]C(O)C=C + C[Si](C)(C)C[C]=O        86.9
benzyl           C[Si](C)(C)CC(=O)CC(O)Cc1ccccc1  C[Si](C)(C)C[C]=O + [CH2]C(O)Cc1ccccc1  87.6
hydroxymethyl    C[Si](C)(C)CC(=O)CC(O)CO         C[Si](C)(C)C[C]=O + [CH2]C(O)CO         86.8
H                C[Si](C)(C)CC(=O)CCO             C[Si](C)(C)C[C]=O + [CH2]CO             86.2
formyl           C[Si](C)(C)CC(=O)CC(O)C=O        C[Si](C)(C)C[C]=O + [CH2]C(O)C=O        86.6

substituent     molecule                 product                           bond dissociation enthalpy (kcal/mol)
2-hydroxyethyl  O=C(CCO)CC(=O)C(F)F      O=C([CH]C(=O)C(F)F)CCO + [H]      91.6
acetoxy         CC(=O)OC(=O)CC(=O)C(F)F  CC(=O)OC(=O)[CH]C(=O)C(F)F + [H]  92.8
methoxymethyl   COCC(=O)CC(=O)C(F)F      COCC(=O)[CH]C(=O)C(F)F + [H]      93.8
H               O=CCC(=O)C(F)F           O=C[CH]C(=O)C(F)F + [H]           89.8
cyano           N#CC(=O)CC(=O)C(F)F      N#CC(=O)[CH]C(=O)C(F)F + [H]      92.7
hydroxy         O=C(O)CC(=O)C(F)F        O=C(O)[CH]C(=O)C(F)F + [H]        92.8